Hydration of the carbonyl group with O by substituent (calculated, gas phase, 298.15 K, ±3 kJ/mol):

substituent      molecule                                  product                                     reaction enthalpy (kJ/mol)
nitro            O=C(C[N+](=O)[O-])c1cccc([N+](=O)[O-])c1  O=[N+]([O-])CC(O)(O)c1cccc([N+](=O)[O-])c1  -39
methylsulfonyl   CS(=O)(=O)CC(=O)c1cccc([N+](=O)[O-])c1    CS(=O)(=O)CC(O)(O)c1cccc([N+](=O)[O-])c1    -37
methoxycarbonyl  COC(=O)CC(=O)c1cccc([N+](=O)[O-])c1       COC(=O)CC(O)(O)c1cccc([N+](=O)[O-])c1       -36
carboxy          O=C(O)CC(=O)c1cccc([N+](=O)[O-])c1        O=C(O)CC(O)(O)c1cccc([N+](=O)[O-])c1        -36
methoxy          COCC(=O)c1cccc([N+](=O)[O-])c1            COCC(O)(O)c1cccc([N+](=O)[O-])c1            -32
chloro           O=C(CCl)c1cccc([N+](=O)[O-])c1            O=[N+]([O-])c1cccc(C(O)(O)CCl)c1            -32
dimethylamino    CN(C)CC(=O)c1cccc([N+](=O)[O-])c1         CN(C)CC(O)(O)c1cccc([N+](=O)[O-])c1         -31
acetoxy          CC(=O)OCC(=O)c1cccc([N+](=O)[O-])c1       CC(=O)OCC(O)(O)c1cccc([N+](=O)[O-])c1       -30
bromo            O=C(CBr)c1cccc([N+](=O)[O-])c1            O=[N+]([O-])c1cccc(C(O)(O)CBr)c1            -29
methylthio       CSCC(=O)c1cccc([N+](=O)[O-])c1            CSCC(O)(O)c1cccc([N+](=O)[O-])c1            -27
vinyl            C=CCC(=O)c1cccc([N+](=O)[O-])c1           C=CCC(O)(O)c1cccc([N+](=O)[O-])c1           -26
ethynyl          C#CCC(=O)c1cccc([N+](=O)[O-])c1           C#CCC(O)(O)c1cccc([N+](=O)[O-])c1           -26
cyclopropyl      O=C(CC1CC1)c1cccc([N+](=O)[O-])c1         O=[N+]([O-])c1cccc(C(O)(O)CC2CC2)c1         -23
phenyl           O=C(Cc1ccccc1)c1cccc([N+](=O)[O-])c1      O=[N+]([O-])c1cccc(C(O)(O)Cc2ccccc2)c1      -23
trifluoromethyl  O=C(CC(F)(F)F)c1cccc([N+](=O)[O-])c1      O=[N+]([O-])c1cccc(C(O)(O)CC(F)(F)F)c1      -23
hydroxymethyl    O=C(CCO)c1cccc([N+](=O)[O-])c1            O=[N+]([O-])c1cccc(C(O)(O)CCO)c1            -21
methyl           CCC(=O)c1cccc([N+](=O)[O-])c1             CCC(O)(O)c1cccc([N+](=O)[O-])c1             -16
ethyl            CCCC(=O)c1cccc([N+](=O)[O-])c1            CCCC(O)(O)c1cccc([N+](=O)[O-])c1            -16
isopropyl        CC(C)CC(=O)c1cccc([N+](=O)[O-])c1         CC(C)CC(O)(O)c1cccc([N+](=O)[O-])c1         -10
tert-butyl       CC(C)(C)CC(=O)c1cccc([N+](=O)[O-])c1      CC(C)(C)CC(O)(O)c1cccc([N+](=O)[O-])c1      -7